## Calculated deprotonation enthalpies of CC(=O)Oc1ncc(CN)cn1 (isolated molecules, 298.15 K, ±0.02 eV)

| ion formed | atom | deprotonation enthalpy (eV) |
| --- | --- | --- |
| [CH2-]C(=O)Oc1ncc(CN)cn1 | C | 15.649 |
| CC(=O)Oc1ncc(C[NH-])cn1 | N | 16.405 |